# Conformers of CC(=O)[P@@H]C[SiH3] (calculated, gas phase, atoms numbered as in the SMILES, hydrogens last, ±0.4 kJ/mol)

conformer: shape | ΔE (kJ/mol)
- 1: C1-C2-P4-C5 -152°; C2-P4-C5-Si6 77° | 0.0
- 2: C1-C2-P4-C5 -150°; C2-P4-C5-Si6 77° | 0.0
- 3: C1-C2-P4-C5 -169°; C2-P4-C5-Si6 -83° | 4.8
- 4: C1-C2-P4-C5 46°; C2-P4-C5-Si6 65° | 11.2
- 5: C1-C2-P4-C5 42°; C2-P4-C5-Si6 160° | 11.6